**Enthalpies of homolysis of CC(=O)c1ccc2ccc(C#N)cc2n1 (computed, gas phase, 298.15 K, ±0.6 kcal/mol)**

bond	radicals formed	enthalpy of homolysis (kcal/mol)
C-C	methyl radical ([CH3]) + N#Cc1ccc2ccc([C]=O)nc2c1	89.3
C-C	acetyl radical (C[C]=O) + N#Cc1ccc2cc[c]nc2c1	93.2
C-H	[CH2]C(=O)c1ccc2ccc(C#N)cc2n1 + hydrogen atom ([H])	95.5
C-H	CC(=O)c1c[c]c2ccc(C#N)cc2n1 + hydrogen atom ([H])	112.8
C-H	CC(=O)c1ccc2[c]cc(C#N)cc2n1 + hydrogen atom ([H])	113.7
C-H	CC(=O)c1ccc2c[c]c(C#N)cc2n1 + hydrogen atom ([H])	115.0
C-H	CC(=O)c1[c]cc2ccc(C#N)cc2n1 + hydrogen atom ([H])	115.4
C-H	CC(=O)c1ccc2ccc(C#N)[c]c2n1 + hydrogen atom ([H])	116.8
C-C	CC(=O)c1ccc2cc[c]cc2n1 + [C]#N	132.7